Conformers of N#CCC(=O)O/N=C/c1ccc(C(F)(F)F)cc1 (calculated, isolated molecules, atoms numbered as in the SMILES, hydrogens last, machine-learned potential, ±0.004 eV):

conformer	shape	ΔE (eV)
1	C2-C3-C4-O5 -119°; C3-C4-O6-N7 1°; C4-O6-N7-C8 -174°; N7-C8-C9-C10 -13°; C11-C12-C13-F14 36°	0.000
2	C2-C3-C4-O5 161°; C3-C4-O6-N7 -178°; C4-O6-N7-C8 -177°; N7-C8-C9-C10 179°; C11-C12-C13-F14 -146°	0.000
3	C2-C3-C4-O5 -176°; C3-C4-O6-N7 179°; C4-O6-N7-C8 179°; N7-C8-C9-C10 0°; C11-C12-C13-F14 -33°	0.001
4	C2-C3-C4-O5 0°; C3-C4-O6-N7 180°; C4-O6-N7-C8 180°; N7-C8-C9-C10 -180°; C11-C12-C13-F14 -87°	0.029
5	C2-C3-C4-O5 0°; C3-C4-O6-N7 0°; C4-O6-N7-C8 179°; N7-C8-C9-C10 0°; C11-C12-C13-F14 151°	0.034